Computed geometry (gas phase, Å, at the energy minimum):

24
C8H14O2
C 1.678 1.598 -2.982
C -1.994 0.189 0.305
C 0.241 -0.910 0.194
H -0.210 -1.799 -0.258
C -1.151 -1.220 2.188
H 0.767 0.734 2.318
H 0.180 1.734 0.986
H -0.283 -1.531 2.771
H -1.735 0.895 -0.482
O 2.132 2.249 -3.903
H -2.464 -0.681 -0.157
C -0.760 -0.218 1.105
H 1.782 -1.559 -1.584
H -2.727 0.660 0.960
H -1.612 -2.109 1.757
H 1.126 -1.211 0.763
O 0.638 -0.010 -0.843
H 0.975 2.053 -2.267
C -0.118 1.011 1.743
H 2.704 -0.277 -3.428
H -0.823 1.493 2.420
C 1.508 -0.519 -1.731
H -1.869 -0.768 2.872
C 2.014 0.198 -2.748
SMILES: CC(C)(C)CO/C=C\C=O